## Interaction energies (calculated, isolated molecules, molecules kept rigid in the shapes that they have in contact, zero with the same shapes far apart, machine-learned potential, ±0.1 kcal/mol)

### C=C([SiH3])/C=C/F and ClC(Cl)Cl (chloroform), Si···Cl

distance (Å)  energy (kcal/mol)
3.36          -2.0
3.56          -3.5
3.76          -3.8
3.96          -3.6
4.16          -3.2
4.46          -2.4
4.76          -1.8
5.26          -1.0
5.76          -0.6
6.76          -0.2
7.76          -0.1
9.76          0.0

### C=C(C)[S@@](C)=O and NC=O (formamide), O···H

distance (Å)  energy (kcal/mol)
1.47          -4.4
1.67          -10.4
1.87          -11.7
2.07          -11.0
2.27          -9.6
2.57          -7.4
2.87          -5.5
3.37          -3.5
3.87          -2.2
4.87          -1.1
5.87          -0.6
7.87          -0.2

### C=CCCC#N and N#Cc1ccccc1 (benzonitrile), C···N

distance (Å)  energy (kcal/mol)
2.82          -4.0
3.02          -6.7
3.22          -7.2
3.42          -6.9
3.62          -6.2
3.92          -5.0
4.22          -4.0
4.72          -2.7
5.22          -1.9
6.22          -1.0
7.22          -0.6
9.22          -0.3

### C=CC[C@@H]1CS1 and CC#N (acetonitrile), S···C

distance (Å)  energy (kcal/mol)
3.11          -2.7
3.31          -4.5
3.51          -5.0
3.71          -4.7
3.91          -4.2
4.21          -3.3
4.51          -2.6
5.01          -1.7
5.51          -1.1
6.51          -0.5
7.51          -0.3
9.51          -0.1

### C#C (acetylene) and O=S=O (sulfur dioxide), C···S

distance (Å)  energy (kcal/mol)
2.91          -1.2
3.11          -2.3
3.31          -2.5
3.51          -2.4
3.71          -2.1
4.01          -1.6
4.31          -1.2
4.81          -0.7
5.31          -0.4
6.31          -0.2
7.31          -0.1
9.31          0.0

### CSSCC=O and c1cc[nH]c1 (pyrrole), O···H

distance (Å)  energy (kcal/mol)
1.67          -3.5
1.87          -7.0
2.07          -7.8
2.27          -7.4
2.47          -6.5
2.77          -5.1
3.07          -3.9
3.57          -2.5
4.07          -1.6
5.07          -0.7
6.07          -0.4
8.07          -0.1